Calculated effects of one substituent (gas phase, 298.15 K, from a machine-learned potential, ±0.5 kcal/mol):

Bond dissociation enthalpy

substituent: molecule | product | bond dissociation enthalpy (kcal/mol)
benzyl: CC(=O)OCC(=O)CCc1ccccc1 | CC(=O)OCC(=O)[CH]Cc1ccccc1 + [H] | 92.3
chloro: CC(=O)OCC(=O)CCl | CC(=O)OCC(=O)[CH]Cl + [H] | 90.1
trifluoromethyl: CC(=O)OCC(=O)CC(F)(F)F | CC(=O)OCC(=O)[CH]C(F)(F)F + [H] | 98.7
methoxycarbonyl: COC(=O)CC(=O)COC(C)=O | COC(=O)[CH]C(=O)COC(C)=O + [H] | 93.1
4-fluorophenyl: CC(=O)OCC(=O)Cc1ccc(F)cc1 | CC(=O)OCC(=O)[CH]c1ccc(F)cc1 + [H] | 83.5
dimethylamino: CC(=O)OCC(=O)CN(C)C | CC(=O)OCC(=O)[CH]N(C)C + [H] | 79.2
hydroxy: CC(=O)OCC(=O)CO | CC(=O)OCC(=O)[CH]O + [H] | 81.4
2-hydroxyethyl: CC(=O)OCC(=O)CCCO | CC(=O)OCC(=O)[CH]CCO + [H] | 91.5

Deprotonation enthalpy

substituent: molecule | product | deprotonation enthalpy (kcal/mol)
vinyl: C=CCNc1cccc(F)c1 | C=CC[N-]c1cccc(F)c1 | 357.4
formyl: O=CCNc1cccc(F)c1 | O=CC[N-]c1cccc(F)c1 | 351.5
methyl: CCNc1cccc(F)c1 | CC[N-]c1cccc(F)c1 | 359.0
acetoxy: CC(=O)OCNc1cccc(F)c1 | CC(=O)OC[N-]c1cccc(F)c1 | 353.4
H: CNc1cccc(F)c1 | C[N-]c1cccc(F)c1 | 360.2
hydroxy: OCNc1cccc(F)c1 | OC[N-]c1cccc(F)c1 | 355.0
nitro: O=[N+]([O-])CNc1cccc(F)c1 | O=[N+]([O-])C[N-]c1cccc(F)c1 | 344.9
methylthio: CSCNc1cccc(F)c1 | CSC[N-]c1cccc(F)c1 | 352.5

nitro: O=C(O)CNC[N+](=O)[O-] | O=C(O)[CH-]NC[N+](=O)[O-] | 357.3
benzyl: O=C(O)CNCCc1ccccc1 | O=C(O)[CH-]NCCc1ccccc1 | 364.2
trifluoromethyl: O=C(O)CNCC(F)(F)F | O=C(O)[CH-]NCC(F)(F)F | 358.7
hydroxymethyl: O=C(O)CNCCO | O=C(O)[CH-]NCCO | 355.8
amino: NCNCC(=O)O | NCN[CH-]C(=O)O | 368.0
formyl: O=CCNCC(=O)O | O=CCN[CH-]C(=O)O | 359.0
methylsulfonyl: CS(=O)(=O)CNCC(=O)O | CS(=O)(=O)CN[CH-]C(=O)O | 356.0
methoxycarbonyl: COC(=O)CNCC(=O)O | COC(=O)CN[CH-]C(=O)O | 363.1